Calculated effects of one substituent (isolated molecules, 298.15 K, ±2 kJ/mol)

**Bond dissociation enthalpy**

substituent: molecule | product | bond dissociation enthalpy (kJ/mol)
- 4-chlorophenyl: CN(C)CC(=O)CC(O)c1ccc(Cl)cc1 | [CH2]C(=O)CN(C)C + O[CH]c1ccc(Cl)cc1 | 298
- methylthio: CSC(O)CC(=O)CN(C)C | CS[CH]O + [CH2]C(=O)CN(C)C | 337
- aminomethyl: CN(C)CC(=O)CC(O)CN | [CH2]C(=O)CN(C)C + NC[CH]O | 337
- methyl: CC(O)CC(=O)CN(C)C | C[CH]O + [CH2]C(=O)CN(C)C | 345
- H: CN(C)CC(=O)CCO | [CH2]C(=O)CN(C)C + [CH2]O | 345
- hydroxy: CN(C)CC(=O)CC(O)O | [CH2]C(=O)CN(C)C + O[CH]O | 366
- trifluoromethoxy: CN(C)CC(=O)CC(O)OC(F)(F)F | [CH2]C(=O)CN(C)C + O[CH]OC(F)(F)F | 371

**Proton affinity**

substituent: molecule | product | proton affinity (kJ/mol)
- nitro: O=[N+]([O-])CNCC1CC1 | O=[N+]([O-])C[NH2+]CC1CC1 | 867
- chloro: ClCNCC1CC1 | ClC[NH2+]CC1CC1 | 894
- trifluoromethyl: FC(F)(F)CNCC1CC1 | FC(F)(F)C[NH2+]CC1CC1 | 905
- methylsulfonyl: CS(=O)(=O)CNCC1CC1 | CS(=O)(=O)C[NH2+]CC1CC1 | 917
- methyl: CCNCC1CC1 | CC[NH2+]CC1CC1 | 961
- ethyl: CCCNCC1CC1 | CCC[NH2+]CC1CC1 | 966
- phenyl: c1ccc(CNCC2CC2)cc1 | c1ccc(C[NH2+]CC2CC2)cc1 | 969
- benzyl: c1ccc(CCNCC2CC2)cc1 | c1ccc(CC[NH2+]CC2CC2)cc1 | 978